# Conformers (computed, isolated molecules, atoms numbered as in the SMILES, hydrogens last, from a machine-learned potential, ±0.1 kcal/mol)

## CC(=O)N[C@@H]1CCC[C@@H]1C(=O)NC1CCCCC1

conformer	shape	ΔE (kcal/mol)
1	C1-C2-N4-C5 176°; C2-N4-C5-C6 178°; C8-C9-C10-O11 -32°; C9-C10-N12-C13 173°; C10-N12-C13-C14 -76°; N12 on C13 equatorial; hydrogen bond N12-H···O3 2.29 Å	0.00
2	C1-C2-N4-C5 172°; C2-N4-C5-C6 -136°; C8-C9-C10-O11 10°; C9-C10-N12-C13 176°; C10-N12-C13-C14 163°; N12 on C13 equatorial; hydrogen bond N12-H···O3 2.13 Å	1.09
3	C1-C2-N4-C5 178°; C2-N4-C5-C6 177°; C8-C9-C10-O11 -33°; C9-C10-N12-C13 173°; C10-N12-C13-C14 -61°; N12 on C13 equatorial; hydrogen bond N12-H···O3 2.28 Å	1.86
4	C1-C2-N4-C5 -178°; C2-N4-C5-C6 -136°; C8-C9-C10-O11 -91°; C9-C10-N12-C13 -179°; C10-N12-C13-C14 152°; N12 on C13 equatorial; hydrogen bond N4-H···O11 2.27 Å	1.88

## CC(=O)N[C@@H]1CCC[C@H]1C(=O)NC1CCCCC1

conformer	shape	ΔE (kcal/mol)
1	C1-C2-N4-C5 178°; C2-N4-C5-C6 -175°; C8-C9-C10-O11 17°; C9-C10-N12-C13 -170°; C10-N12-C13-C14 -159°; N12 on C13 equatorial; hydrogen bond N12-H···O3 2.01 Å	0.00
2	C1-C2-N4-C5 -180°; C2-N4-C5-C6 -169°; C8-C9-C10-O11 -4°; C9-C10-N12-C13 177°; C10-N12-C13-C14 -85°; N12 on C13 equatorial; hydrogen bond N12-H···O3 1.92 Å	0.17
3	C1-C2-N4-C5 179°; C2-N4-C5-C6 -176°; C8-C9-C10-O11 12°; C9-C10-N12-C13 -175°; C10-N12-C13-C14 -84°; N12 on C13 equatorial; hydrogen bond N12-H···O3 1.99 Å	0.27
4	C1-C2-N4-C5 178°; C2-N4-C5-C6 78°; C8-C9-C10-O11 36°; C9-C10-N12-C13 -177°; C10-N12-C13-C14 -95°; N12 on C13 equatorial	3.62
5	C1-C2-N4-C5 171°; C2-N4-C5-C6 -83°; C8-C9-C10-O11 -21°; C9-C10-N12-C13 179°; C10-N12-C13-C14 -82°; N12 on C13 equatorial	6.05